# Computed conformers (gas phase, atoms numbered as in the SMILES, hydrogens last, machine-learned potential, ±0.004 eV)

## CC(C)N1CN[C@H](/N=C/[C@@H]2CC[C@@H](F)c3ncncc32)C1

conformer	shape	relative energy (eV)
1	C1-C2-N4-C5 180°; N6-C7-N8-C9 -7°; N8-C9-C10-C11 -124°	0.000
2	C1-C2-N4-C5 59°; N6-C7-N8-C9 115°; N8-C9-C10-C11 -125°	0.082
3	C1-C2-N4-C5 179°; N6-C7-N8-C9 125°; N8-C9-C10-C11 121°	0.089
4	C1-C2-N4-C5 179°; N6-C7-N8-C9 123°; N8-C9-C10-C11 -124°	0.126
5	C1-C2-N4-C5 60°; N6-C7-N8-C9 -122°; N8-C9-C10-C11 -130°	0.145

## CC(C)N1CN[C@H](/N=C\[C@H]2CC[C@H](F)c3ncncc32)C1

conformer	shape	relative energy (eV)
1	C1-C2-N4-C5 180°; N6-C7-N8-C9 76°; N8-C9-C10-C11 109°	0.000
2	C1-C2-N4-C5 63°; N6-C7-N8-C9 79°; N8-C9-C10-C11 115°	0.047
3	C1-C2-N4-C5 179°; N6-C7-N8-C9 117°; N8-C9-C10-C11 -71°	0.078
4	C1-C2-N4-C5 72°; N6-C7-N8-C9 145°; N8-C9-C10-C11 127°	0.099